**Hydrogenation of the C=O bond with [H][H] by substituent (calculated, isolated molecules, 298.15 K, ±3 kJ/mol)**

substituent      molecule                      product                      reaction enthalpy (kJ/mol)
cyano            CC(=O)c1cccc(C#N)c1           CC(O)c1cccc(C#N)c1           -54
nitro            CC(=O)c1cccc([N+](=O)[O-])c1  CC(O)c1cccc([N+](=O)[O-])c1  -54
methylsulfonyl   CC(=O)c1cccc(S(C)(=O)=O)c1    CC(O)c1cccc(S(C)(=O)=O)c1    -54
trifluoromethyl  CC(=O)c1cccc(C(F)(F)F)c1      CC(O)c1cccc(C(F)(F)F)c1      -53
bromo            CC(=O)c1cccc(Br)c1            CC(O)c1cccc(Br)c1            -53
chloro           CC(=O)c1cccc(Cl)c1            CC(O)c1cccc(Cl)c1            -53
fluoro           CC(=O)c1cccc(F)c1             CC(O)c1cccc(F)c1             -53
acetoxy          CC(=O)Oc1cccc(C(C)=O)c1       CC(=O)Oc1cccc(C(C)O)c1       -53
ethynyl          C#Cc1cccc(C(C)=O)c1           C#Cc1cccc(C(C)O)c1           -52
mercapto         CC(=O)c1cccc(S)c1             CC(O)c1cccc(S)c1             -52
carboxy          CC(=O)c1cccc(C(=O)O)c1        CC(O)c1cccc(C(=O)O)c1        -52
vinyl            C=Cc1cccc(C(C)=O)c1           C=Cc1cccc(C(C)O)c1           -51
phenyl           CC(=O)c1cccc(-c2ccccc2)c1     CC(O)c1cccc(-c2ccccc2)c1     -51
acetyl           CC(=O)c1cccc(C(C)=O)c1        CC(=O)c1cccc(C(C)O)c1        -51
methoxycarbonyl  COC(=O)c1cccc(C(C)=O)c1       COC(=O)c1cccc(C(C)O)c1       -51
hydroxymethyl    CC(=O)c1cccc(CO)c1            CC(O)c1cccc(CO)c1            -51
carbamoyl        CC(=O)c1cccc(C(N)=O)c1        CC(O)c1cccc(C(N)=O)c1        -51
methylthio       CSc1cccc(C(C)=O)c1            CSc1cccc(C(C)O)c1            -50
methyl           CC(=O)c1cccc(C)c1             Cc1cccc(C(C)O)c1             -50
isopropyl        CC(=O)c1cccc(C(C)C)c1         CC(C)c1cccc(C(C)O)c1         -50
ethyl            CCc1cccc(C(C)=O)c1            CCc1cccc(C(C)O)c1            -50
hydroxy          CC(=O)c1cccc(O)c1             CC(O)c1cccc(O)c1             -50
tert-butyl       CC(=O)c1cccc(C(C)(C)C)c1      CC(O)c1cccc(C(C)(C)C)c1      -50
amino            CC(=O)c1cccc(N)c1             CC(O)c1cccc(N)c1             -50
benzyl           CC(=O)c1cccc(Cc2ccccc2)c1     CC(O)c1cccc(Cc2ccccc2)c1     -50
acetamido        CC(=O)Nc1cccc(C(C)=O)c1       CC(=O)Nc1cccc(C(C)O)c1       -50
cyclopropyl      CC(=O)c1cccc(C2CC2)c1         CC(O)c1cccc(C2CC2)c1         -50
aminomethyl      CC(=O)c1cccc(CN)c1            CC(O)c1cccc(CN)c1            -49
dimethylamino    CC(=O)c1cccc(N(C)C)c1         CC(O)c1cccc(N(C)C)c1         -49
methoxy          COc1cccc(C(C)=O)c1            COc1cccc(C(C)O)c1            -49